**Conformers, computed (gas phase, atoms numbered as in the SMILES, hydrogens last, ±0.004 eV)**

CP(C)C/C(O)=C/N:

conformer	shape	ΔE (eV)
1	C1-P2-C4-C5 -176°; P2-C4-C5-O6 -71°; C4-C5-O6-H17 179°; C5-C7-N8-H19 -121°	0.000
2	C1-P2-C4-C5 178°; P2-C4-C5-O6 59°; C4-C5-O6-H17 -28°; C5-C7-N8-H19 141°	0.010
3	C1-P2-C4-C5 178°; P2-C4-C5-O6 59°; C4-C5-O6-H17 -28°; C5-C7-N8-H19 -143°	0.011
4	C1-P2-C4-C5 47°; P2-C4-C5-O6 -79°; C4-C5-O6-H17 -10°; C5-C7-N8-H19 -17°	0.095
5	C1-P2-C4-C5 46°; P2-C4-C5-O6 -80°; C4-C5-O6-H17 -6°; C5-C7-N8-H19 17°	0.111

CP(C)C/C(O)=C\N:

conformer	shape	ΔE (eV)
1	C1-P2-C4-C5 180°; P2-C4-C5-O6 -69°; C4-C5-O6-H17 43°; C5-C7-N8-H19 21°	0.000
2	C1-P2-C4-C5 70°; P2-C4-C5-O6 -102°; C4-C5-O6-H17 179°; C5-C7-N8-H19 -48°	0.004
3	C1-P2-C4-C5 180°; P2-C4-C5-O6 -66°; C4-C5-O6-H17 41°; C5-C7-N8-H19 -146°	0.016
4	C1-P2-C4-C5 -56°; P2-C4-C5-O6 -85°; C4-C5-O6-H17 178°; C5-C7-N8-H19 7°	0.021
5	C1-P2-C4-C5 78°; P2-C4-C5-O6 80°; C4-C5-O6-H17 -171°; C5-C7-N8-H19 -132°	0.044

CP(C)C/C(O)=C/S(C)(=O)=O:

conformer	shape	ΔE (eV)
1	C1-P2-C4-C5 43°; P2-C4-C5-O6 -87°; C4-C5-O6-H20 175°; C5-C7-S8-C9 -111°; hydrogen bond O6-H···O11 1.73 Å	0.000
2	C1-P2-C4-C5 56°; P2-C4-C5-O6 84°; C4-C5-O6-H20 178°; C5-C7-S8-C9 -110°; hydrogen bond O6-H···O10 1.73 Å	0.019
3	C1-P2-C4-C5 -82°; P2-C4-C5-O6 74°; C4-C5-O6-H20 178°; C5-C7-S8-C9 -107°; hydrogen bond O6-H···O10 1.72 Å	0.028
4	C1-P2-C4-C5 -179°; P2-C4-C5-O6 -79°; C4-C5-O6-H20 -178°; C5-C7-S8-C9 107°; hydrogen bond O6-H···O11 1.74 Å	0.049
5	C1-P2-C4-C5 174°; P2-C4-C5-O6 -85°; C4-C5-O6-H20 175°; C5-C7-S8-C9 -110°; hydrogen bond O6-H···O11 1.72 Å	0.053

CP(C)C/C(O)=C/c1ccncc1:

conformer	shape	ΔE (eV)
1	C1-P2-C4-C5 177°; P2-C4-C5-O6 54°; C4-C5-O6-H22 -15°; C5-C7-C8-C9 -179°	0.000
2	C1-P2-C4-C5 -60°; P2-C4-C5-O6 -86°; C4-C5-O6-H22 -174°; C5-C7-C8-C9 -144°	0.039
3	C1-P2-C4-C5 -73°; P2-C4-C5-O6 -72°; C4-C5-O6-H22 -174°; C5-C7-C8-C9 -141°	0.062